**Calculated conformers of CO[C@H](O)CCl (gas phase, atoms numbered as in the SMILES, hydrogens last, from a machine-learned potential, ±0.4 kJ/mol)**

| conformer | shape | ΔE (kJ/mol) |
| --- | --- | --- |
| 1 | C1-O2-C3-O4 -63°; O2-C3-O4-H11 -70°; O2-C3-C5-Cl6 70° | 0.0 |
| 2 | C1-O2-C3-O4 -73°; O2-C3-O4-H11 -52°; O2-C3-C5-Cl6 -69° | 5.4 |
| 3 | C1-O2-C3-O4 -66°; O2-C3-O4-H11 -178°; O2-C3-C5-Cl6 -180° | 6.4 |
| 4 | C1-O2-C3-O4 -66°; O2-C3-O4-H11 -65°; O2-C3-C5-Cl6 -177° | 6.4 |
| 5 | C1-O2-C3-O4 67°; O2-C3-O4-H11 59°; O2-C3-C5-Cl6 -56° | 9.5 |

13
CO[C@H](O)CCl conformer 1, 0.0 kJ/mol
C 0.7736 -1.3711 1.1540
O -0.2381 -0.8256 0.3248
C 0.1779 0.3235 -0.3457
O 0.4875 1.3763 0.5168
C -0.9080 0.6860 -1.3386
Cl -2.3690 1.2695 -0.5001
H 1.0622 -0.6708 1.9364
H 1.6561 -1.6312 0.5629
H 0.3600 -2.2701 1.5988
H 1.1030 0.1236 -0.8985
H -0.3444 1.6839 0.8949
H -0.5697 1.4897 -1.9842
H -1.1910 -0.1838 -1.9215

13
CO[C@H](O)CCl conformer 2, 5.4 kJ/mol
C -1.5304 -0.8809 -0.7654
O -0.5298 0.1226 -0.6977
C 0.3296 -0.0404 0.3815
O -0.2887 0.2925 1.6011
C 1.5326 0.8484 0.1489
Cl 2.5234 0.2542 -1.2009
H -2.1291 -0.9027 0.1448
H -1.0759 -1.8611 -0.9248
H -2.1622 -0.6355 -1.6122
H 0.6373 -1.0840 0.4873
H -0.6675 1.1709 1.4974
H 1.2059 1.8560 -0.0970
H 2.1548 0.8599 1.0370

13
CO[C@H](O)CCl conformer 3, 6.4 kJ/mol
C -0.2412 1.7522 -0.9416
O -0.2306 0.3326 -0.9469
C -0.0097 -0.2079 0.3057
O 1.2952 0.1240 0.7144
C -0.1896 -1.7032 0.1467
Cl 0.0687 -2.5066 1.7173
H 0.7332 2.1475 -0.6617
H -0.9981 2.1252 -0.2472
H -0.4912 2.0636 -1.9502
H -0.7358 0.1877 1.0304
H 1.4504 -0.2902 1.5682
H -1.1964 -1.9355 -0.1829
H 0.5452 -2.0893 -0.5522

13
CO[C@H](O)CCl conformer 4, 6.4 kJ/mol
C 0.4692 1.7837 -0.6796
O 0.7723 0.4494 -0.3039
C -0.3644 -0.2877 0.0406
O -0.9780 0.1887 1.2013
C 0.1323 -1.7149 0.1637
Cl -1.1966 -2.8317 0.5308
H -0.1988 1.7957 -1.5442
H 0.0018 2.3264 0.1410
H 1.4100 2.2551 -0.9438
H -1.1296 -0.2086 -0.7363
H -0.3708 0.0578 1.9352
H 0.5876 -2.0287 -0.7692
H 0.8651 -1.7851 0.9645